Conformers of CCO[C@H]1CC[C@@H]2CSCCC[C@H]21 (computed, gas phase, atoms numbered as in the SMILES, hydrogens last, machine-learned potential, ±0.1 kcal/mol)

{"conformer": "1", "shape": "C1-C2-O3-C4 -178°; C2-O3-C4-C5 84°", "energy_above_the_lowest_kcal_per_mol": 0.00}
{"conformer": "2", "shape": "C1-C2-O3-C4 -178°; C2-O3-C4-C5 83°", "energy_above_the_lowest_kcal_per_mol": 1.89}
{"conformer": "3", "shape": "C1-C2-O3-C4 174°; C2-O3-C4-C5 157°", "energy_above_the_lowest_kcal_per_mol": 2.45}
{"conformer": "4", "shape": "C1-C2-O3-C4 -70°; C2-O3-C4-C5 101°", "energy_above_the_lowest_kcal_per_mol": 2.45}
{"conformer": "5", "shape": "C1-C2-O3-C4 177°; C2-O3-C4-C5 70°", "energy_above_the_lowest_kcal_per_mol": 2.48}